Calculated positions (Å) and forces (eV/Å, ±0.009), one bond to hydrogen stretched or pressed. Atoms in the order of the SMILES, hydrogens last

molecule,bond,relaxed length (Å),length (Å),"force on H, away from its neighbour (eV/Å)",energy above the relaxed shape (eV)
COC(C)(CN)OC,C8–H19,1.090,1.308,-3.888,0.519

# COC(C)(CN)OC

21
positions, forces
C 1.061 -1.385 1.165 -0.001 -0.028 -0.030
O 0.777 -0.023 0.893 -0.011 0.011 -0.070
C -0.124 0.201 -0.177 0.127 0.040 0.032
C -0.290 1.705 -0.243 -0.007 0.023 -0.030
C 0.400 -0.388 -1.489 -0.036 -0.002 -0.016
N 1.751 0.000 -1.856 0.009 -0.009 -0.004
O -1.343 -0.473 0.035 -0.132 0.067 0.403
C -2.070 -0.066 1.181 2.072 0.054 2.464
H 1.684 -1.835 0.388 -0.003 0.005 0.008
H 1.605 -1.401 2.104 0.003 0.006 0.016
H 0.146 -1.969 1.262 0.005 0.008 0.006
H -1.059 1.959 -0.972 0.014 -0.002 0.013
H 0.650 2.165 -0.538 -0.011 -0.006 0.007
H -0.565 2.105 0.730 0.000 -0.010 0.008
H 0.342 -1.474 -1.413 0.007 -0.002 0.008
H -0.285 -0.099 -2.284 0.005 -0.004 -0.001
H 2.357 -0.057 -1.048 0.005 -0.004 0.006
H 1.775 0.961 -2.164 -0.002 0.013 -0.004
H -1.299 -0.008 2.236 -2.332 -0.158 -3.107
H -2.546 0.904 1.030 0.167 0.034 0.152
H -2.841 -0.816 1.337 0.122 -0.034 0.140